Calculated heats of reaction (gas phase, 298.15 K, ±0.02 eV)

reaction: type | heat of reaction (eV) | ΔG (eV)
CBC#CC + ClCl (chlorine) = CC#CBCCl + Cl (hydrogen chloride): chlorination of a saturated carbon | -1.113 | -1.078
CBC#CC + C (methane) = C#CBC + CC (ethane): exchange of groups with methane | 0.362 | 0.375
CBC#CC + [H][H] (hydrogen) = CBC=CC: hydrogenation of the C#C bond to C=C | -1.461 | -1.039
CBC#CC + ClCl (chlorine) = CBC#CCCl + Cl (hydrogen chloride): chlorination of a saturated carbon | -1.030 | -1.008
CBC(=O)O + CN (methylamine) = CBC(=O)NC + O (water): condensation of the acid with methylamine | -0.229 | -0.194
CBC(=O)O + CO (methanol) = CBC(=O)OC + O (water): esterification with methanol | -0.208 | -0.161
CBC(=O)O + ClCl (chlorine) = O=C(O)BCCl + Cl (hydrogen chloride): chlorination of a saturated carbon | -1.031 | -1.006
CBC(C)(C)C + ClCl (chlorine) = CC(C)(C)BCCl + Cl (hydrogen chloride): chlorination of a saturated carbon | -1.103 | -1.074
CBC(C)(C)C + ClCl (chlorine) = CBC(C)(C)CCl + Cl (hydrogen chloride): chlorination of a saturated carbon | -1.313 | -1.283
CBC(C)(C)C + C (methane) = CBC(C)C + CC (ethane): exchange of groups with methane | 0.171 | 0.119
CBC(C)=O + CO (methanol) = CBC(C)(O)OC: addition of methanol to the carbonyl group | -0.384 | 0.197
CBC(C)=O + ClCl (chlorine) = CC(=O)BCCl + Cl (hydrogen chloride): chlorination of a saturated carbon | -1.132 | -1.086
CBC(C)=O + NO (hydroxylamine) = CBC(C)=NO + O (water): oxime formation | -0.787 | -0.696
CBC(C)=O + O (water) = CBC(C)(O)O: hydration of the carbonyl group | -0.241 | 0.293
CBC(C)C + ClCl (chlorine) = CC(C)BCCl + Cl (hydrogen chloride): chlorination of a saturated carbon | -1.128 | -1.097
CBC(C)C + ClCl (chlorine) = CBC(C)CCl + Cl (hydrogen chloride): chlorination of a saturated carbon | -1.306 | -1.284